# Bond lengths and angles (computed, gas phase, atoms numbered as in the SMILES, hydrogens last)

## CC(=O)N[C@H](O)[C@@H](O)C[C@H]1CO1

bond: length (Å)
- C1-C2: 1.505
- C2=O3: 1.227
- C2-N4: 1.352
- N4-C5: 1.444
- C5-O6: 1.406
- C5-C7: 1.519
- C7-O8: 1.413
- C7-C9: 1.529
- C9-C10: 1.500
- C10-C11: 1.460
- C11-O12: 1.435
- O12-C10: 1.442

angle: value (degrees)
- C1-C2-O3: 122.1
- C1-C2-N4: 116.4
- O3-C2-N4: 121.5
- C2-N4-C5: 119.0
- N4-C5-O6: 111.7
- N4-C5-C7: 111.2
- O6-C5-C7: 106.2
- C5-C7-O8: 108.5
- C5-C7-C9: 113.0
- O8-C7-C9: 108.0
- C7-C9-C10: 112.9
- C9-C10-C11: 122.1
- C9-C10-O12: 116.5
- C11-C10-O12: 59.3

## COC(=O)[C@H](Br)CC#N

bond: length (Å)
- C1-O2: 1.436
- O2-C3: 1.330
- C3=O4: 1.202
- C3-C5: 1.515
- C5-Br6: 1.945
- C5-C7: 1.521
- C7-C8: 1.464
- C8#N9: 1.156

angle: value (degrees)
- C1-O2-C3: 114.3
- O2-C3-O4: 125.3
- O2-C3-C5: 111.1
- O4-C3-C5: 123.6
- C3-C5-Br6: 106.9
- C3-C5-C7: 111.5
- Br6-C5-C7: 109.1
- C5-C7-C8: 110.0
- C7-C8-N9: 177.7

## COc1ccc2c(/N=N/c3nccnn3)cnnc2c1

bond: length (Å)
- C1-O2: 1.418
- O2-C3: 1.351
- C3:C4: 1.425
- C4:C5: 1.362
- C5:C6: 1.421
- C6:C7: 1.401
- C7-N8: 1.420
- N8=N9: 1.248
- N9-C10: 1.426
- C10:N11: 1.333
- N11:C12: 1.322
- C12:C13: 1.394
- C13:N14: 1.328
- N14:N15: 1.331
- C7:C16: 1.379
- C16:N17: 1.349
- N17:N18: 1.308
- N18:C19: 1.360
- C19:C20: 1.419
- C20:C3: 1.370
- C19:C6: 1.414
- N15:C10: 1.329

angle: value (degrees)
- C1-O2-C3: 116.5
- O2-C3-C4: 114.1
- O2-C3-C20: 125.2
- C4-C3-C20: 120.7
- C3-C4-C5: 121.1
- C4-C5-C6: 119.5
- C5-C6-C7: 125.1
- C5-C6-C19: 119.4
- C7-C6-C19: 115.5
- C6-C7-N8: 117.8
- C6-C7-C16: 118.4
- N8-C7-C16: 123.7
- C7-N8-N9: 113.4
- N8-N9-C10: 112.0